Conformers, calculated (gas phase, atoms numbered as in the SMILES, hydrogens last, from a machine-learned potential, ±0.4 kJ/mol):

**NC(=O)CC#CCF**

| conformer | shape | relative energy (kJ/mol) |
| --- | --- | --- |
| 1 | H9-N1-C2-O3 1°; N1-C2-C4-C5 2° | 0.0 |
| 2 | H9-N1-C2-O3 -1°; N1-C2-C4-C5 -3° | 0.2 |
| 3 | H9-N1-C2-O3 178°; N1-C2-C4-C5 -3° | 1.0 |
| 4 | H9-N1-C2-O3 -174°; N1-C2-C4-C5 170° | 15.2 |

**C[Si](C)(C)[C@H]1CN1C#N**

| conformer | shape | relative energy (kJ/mol) |
| --- | --- | --- |
| 1 | C1-Si2-C5-C6 -13° | 0.0 |
| 2 | C1-Si2-C5-C6 -139° | 0.4 |

**C=C[C@H](N)N/C=C/CC#N**

| conformer | shape | relative energy (kJ/mol) |
| --- | --- | --- |
| 1 | C1-C2-C3-N4 -10°; C2-C3-N4-H15 -179°; C2-C3-N5-C6 -171°; C3-N5-C6-C7 16°; C6-C7-C8-C9 5° | 0.0 |
| 2 | C1-C2-C3-N4 -122°; C2-C3-N4-H15 171°; C2-C3-N5-C6 -68°; C3-N5-C6-C7 -13°; C6-C7-C8-C9 -122° | 2.5 |
| 3 | C1-C2-C3-N4 -122°; C2-C3-N4-H15 171°; C2-C3-N5-C6 -70°; C3-N5-C6-C7 -11°; C6-C7-C8-C9 116° | 2.6 |
| 4 | C1-C2-C3-N4 -10°; C2-C3-N4-H15 -61°; C2-C3-N5-C6 -170°; C3-N5-C6-C7 15°; C6-C7-C8-C9 -114° | 2.9 |
| 5 | C1-C2-C3-N4 -116°; C2-C3-N4-H15 -54°; C2-C3-N5-C6 -60°; C3-N5-C6-C7 -147°; C6-C7-C8-C9 -122° | 5.3 |

**C=C[C@H](N)N/C=C\CC#N**

| conformer | shape | relative energy (kJ/mol) |
| --- | --- | --- |
| 1 | C1-C2-C3-N4 -116°; C2-C3-N4-H15 66°; C2-C3-N5-C6 -56°; C3-N5-C6-C7 -160°; C6-C7-C8-C9 58° | 0.0 |
| 2 | C1-C2-C3-N4 -9°; C2-C3-N4-H15 -62°; C2-C3-N5-C6 -169°; C3-N5-C6-C7 -148°; C6-C7-C8-C9 122° | 2.7 |
| 3 | C1-C2-C3-N4 -127°; C2-C3-N4-H15 53°; C2-C3-N5-C6 -67°; C3-N5-C6-C7 154°; C6-C7-C8-C9 -123° | 3.1 |
| 4 | C1-C2-C3-N4 8°; C2-C3-N4-H15 -179°; C2-C3-N5-C6 -163°; C3-N5-C6-C7 -146°; C6-C7-C8-C9 -75° | 3.5 |
| 5 | C1-C2-C3-N4 -116°; C2-C3-N4-H15 65°; C2-C3-N5-C6 -60°; C3-N5-C6-C7 -156°; C6-C7-C8-C9 -126° | 4.5 |

**CC#C/C=C(/C(N)=O)C1CC1**

| conformer | shape | relative energy (kJ/mol) |
| --- | --- | --- |
| 1 | C4-C5-C6-N7 -177°; C5-C6-N7-H16 -174°; C4-C5-C9-C10 -44° | 0.0 |
| 2 | C4-C5-C6-N7 -29°; C5-C6-N7-H16 -173°; C4-C5-C9-C10 39° | 8.1 |
| 3 | C4-C5-C6-N7 33°; C5-C6-N7-H16 23°; C4-C5-C9-C10 -42° | 10.3 |
| 4 | C4-C5-C6-N7 -29°; C5-C6-N7-H16 -173°; C4-C5-C9-C10 -35° | 12.7 |

**CC#C/C=C(\C(N)=O)C1CC1**

| conformer | shape | relative energy (kJ/mol) |
| --- | --- | --- |
| 1 | C4-C5-C6-N7 19°; C5-C6-N7-H16 -174°; C4-C5-C9-C10 -21° | 0.0 |
| 2 | C4-C5-C6-N7 170°; C5-C6-N7-H16 -16°; C4-C5-C9-C10 -29° | 9.6 |